# Computed effects of one substituent (isolated molecules, 298.15 K, from a machine-learned potential, ±2 kJ/mol)

## Bond dissociation enthalpy

substituent,molecule,product,bond dissociation enthalpy (kJ/mol)
phenyl,CSCCCCCc1ccccc1,CSCC[CH]CCc1ccccc1 + [H],407
benzyl,CSCCCCCCc1ccccc1,CSCC[CH]CCCc1ccccc1 + [H],409
aminomethyl,CSCCCCCCN,CSCC[CH]CCCN + [H],409
acetamido,CSCCCCCNC(C)=O,CSCC[CH]CCNC(C)=O + [H],411
methylsulfonyl,CSCCCCCS(C)(=O)=O,CSCC[CH]CCS(C)(=O)=O + [H],413
methyl,CCCCCCSC,CCC[CH]CCSC + [H],414
carbamoyl,CSCCCCCC(N)=O,CSCC[CH]CCC(N)=O + [H],414
dimethylamino,CSCCCCCN(C)C,CSCC[CH]CCN(C)C + [H],414
trifluoromethyl,CSCCCCCC(F)(F)F,CSCC[CH]CCC(F)(F)F + [H],415
ethynyl,C#CCCCCCSC,C#CCC[CH]CCSC + [H],415
cyano,CSCCCCCC#N,CSCC[CH]CCC#N + [H],416
acetyl,CSCCCCCC(C)=O,CSCC[CH]CCC(C)=O + [H],416

substituent,molecule,product,bond dissociation enthalpy (kJ/mol)
aminomethyl,NCCC(=O)c1cccc(C2CC2)c1,NCCC(=O)c1[c]ccc(C2CC2)c1 + [H],466
methylthio,CSCC(=O)c1cccc(C2CC2)c1,CSCC(=O)c1[c]ccc(C2CC2)c1 + [H],468
fluoro,O=C(CF)c1cccc(C2CC2)c1,O=C(CF)c1[c]ccc(C2CC2)c1 + [H],468
ethyl,CCCC(=O)c1cccc(C2CC2)c1,CCCC(=O)c1[c]ccc(C2CC2)c1 + [H],469
methyl,CCC(=O)c1cccc(C2CC2)c1,CCC(=O)c1[c]ccc(C2CC2)c1 + [H],469
mercapto,O=C(CS)c1cccc(C2CC2)c1,O=C(CS)c1[c]ccc(C2CC2)c1 + [H],469
dimethylamino,CN(C)CC(=O)c1cccc(C2CC2)c1,CN(C)CC(=O)c1[c]ccc(C2CC2)c1 + [H],469
H,CC(=O)c1cccc(C2CC2)c1,CC(=O)c1[c]ccc(C2CC2)c1 + [H],470
formyl,O=CCC(=O)c1cccc(C2CC2)c1,O=CCC(=O)c1[c]ccc(C2CC2)c1 + [H],470
cyano,N#CCC(=O)c1cccc(C2CC2)c1,N#CCC(=O)c1[c]ccc(C2CC2)c1 + [H],471
carbamoyl,NC(=O)CC(=O)c1cccc(C2CC2)c1,NC(=O)CC(=O)c1[c]ccc(C2CC2)c1 + [H],472
acetyl,CC(=O)CC(=O)c1cccc(C2CC2)c1,CC(=O)CC(=O)c1[c]ccc(C2CC2)c1 + [H],474

## Deprotonation enthalpy

substituent,molecule,product,deprotonation enthalpy (kJ/mol)
nitro,O=[N+]([O-])Cc1ccccc1,O=[N+]([O-])[CH-]c1ccccc1,1431
formyl,O=CCc1ccccc1,O=C[CH-]c1ccccc1,1452
methoxycarbonyl,COC(=O)Cc1ccccc1,COC(=O)[CH-]c1ccccc1,1476
methylsulfonyl,CS(=O)(=O)Cc1ccccc1,CS(=O)(=O)[CH-]c1ccccc1,1476
carbamoyl,NC(=O)Cc1ccccc1,NC(=O)[CH-]c1ccccc1,1494
methylsulfinyl,CS(=O)Cc1ccccc1,CS(=O)[CH-]c1ccccc1,1510